# Conformers of COC[C@@H](O)[C@@H](O)COc1ccccc1 (computed, gas phase, atoms numbered as in the SMILES, hydrogens last, from a machine-learned potential, ±0.1 kcal/mol)

| conformer | shape | energy above the lowest (kcal/mol) |
| --- | --- | --- |
| 1 | C1-O2-C3-C4 -176°; O2-C3-C4-O5 55°; C3-C4-O5-H22 -43°; C3-C4-C6-O7 56°; C4-C6-O7-H24 83°; hydrogen bond O5-H···O2 2.18 Å | 0.00 |
| 2 | C1-O2-C3-C4 -180°; O2-C3-C4-O5 172°; C3-C4-O5-H22 157°; C3-C4-C6-O7 62°; C4-C6-O7-H24 -33°; hydrogen bond O7-H···O2 1.87 Å | 0.57 |
| 3 | C1-O2-C3-C4 83°; O2-C3-C4-O5 52°; C3-C4-O5-H22 -35°; C3-C4-C6-O7 63°; C4-C6-O7-H24 168°; hydrogen bond O5-H···O2 2.18 Å | 0.67 |
| 4 | C1-O2-C3-C4 -177°; O2-C3-C4-O5 -69°; C3-C4-O5-H22 81°; C3-C4-C6-O7 -69°; C4-C6-O7-H24 57°; hydrogen bond O5-H···O7 2.27 Å; hydrogen bond O7-H···O2 1.98 Å | 0.72 |
| 5 | C1-O2-C3-C4 -177°; O2-C3-C4-O5 62°; C3-C4-O5-H22 -50°; C3-C4-C6-O7 -177°; C4-C6-O7-H24 40°; hydrogen bond O7-H···O5 2.15 Å | 1.12 |